# Computed conformers (isolated molecules, atoms numbered as in the SMILES, hydrogens last, machine-learned potential, ±0.4 kJ/mol)

## CN(C)[C@H]1C[C@](C(F)F)([N+](=O)[O-])S1

| conformer | shape | ΔE (kJ/mol) |
| --- | --- | --- |
| 1 | C1-N2-C4-C5 -56°; C5-C6-C7-F8 -64°; C5-C6-N10-O11 -18° | 0.00 |
| 2 | C1-N2-C4-C5 -58°; C5-C6-C7-F8 170°; C5-C6-N10-O11 -118° | 10.41 |
| 3 | C1-N2-C4-C5 -41°; C5-C6-C7-F8 -65°; C5-C6-N10-O11 -15° | 15.64 |
| 4 | C1-N2-C4-C5 69°; C5-C6-C7-F8 -66°; C5-C6-N10-O11 -11° | 18.01 |
| 5 | C1-N2-C4-C5 -168°; C5-C6-C7-F8 50°; C5-C6-N10-O11 -111° | 26.36 |

## CN(C)[C@H]1C[C@@](C(F)F)([N+](=O)[O-])S1

| conformer | shape | ΔE (kJ/mol) |
| --- | --- | --- |
| 1 | C1-N2-C4-C5 176°; C5-C6-C7-F8 69°; C5-C6-N10-O11 5° | 0.00 |
| 2 | C1-N2-C4-C5 -57°; C5-C6-C7-F8 -169°; C5-C6-N10-O11 -55° | 9.58 |
| 3 | C1-N2-C4-C5 -42°; C5-C6-C7-F8 71°; C5-C6-N10-O11 0° | 16.15 |
| 4 | C1-N2-C4-C5 69°; C5-C6-C7-F8 72°; C5-C6-N10-O11 -8° | 17.81 |
| 5 | C1-N2-C4-C5 70°; C5-C6-C7-F8 -50°; C5-C6-N10-O11 127° | 23.56 |

## CC(C)COCOCCO

| conformer | shape | ΔE (kJ/mol) |
| --- | --- | --- |
| 1 | C1-C2-C4-O5 63°; C2-C4-O5-C6 -177°; C4-O5-C6-O7 67°; O5-C6-O7-C8 63°; C6-O7-C8-C9 -177° | 0.00 |
| 2 | C1-C2-C4-O5 61°; C2-C4-O5-C6 -179°; C4-O5-C6-O7 -68°; O5-C6-O7-C8 -66°; C6-O7-C8-C9 -172° | 0.01 |
| 3 | C1-C2-C4-O5 -63°; C2-C4-O5-C6 -175°; C4-O5-C6-O7 -66°; O5-C6-O7-C8 -64°; C6-O7-C8-C9 177° | 1.38 |
| 4 | C1-C2-C4-O5 174°; C2-C4-O5-C6 176°; C4-O5-C6-O7 -180°; O5-C6-O7-C8 84°; C6-O7-C8-C9 -59°; hydrogen bond O10-H···O5 2.13 Å | 8.33 |
| 5 | C1-C2-C4-O5 174°; C2-C4-O5-C6 177°; C4-O5-C6-O7 61°; O5-C6-O7-C8 64°; C6-O7-C8-C9 -162° | 10.29 |

## Nc1ccc(CC(=S)C(F)(F)F)cc1

| conformer | shape | ΔE (kJ/mol) |
| --- | --- | --- |
| 1 | H15-N1-C2-C3 156°; C4-C5-C6-C7 -108°; C5-C6-C7-S8 -109°; C6-C7-C9-F10 32° | 0.00 |
| 2 | H15-N1-C2-C3 27°; C4-C5-C6-C7 -108°; C5-C6-C7-S8 -90°; C6-C7-C9-F10 -172° | 0.16 |
| 3 | H15-N1-C2-C3 27°; C4-C5-C6-C7 -74°; C5-C6-C7-S8 87°; C6-C7-C9-F10 171° | 0.21 |

## C=CO[C@H](/C=C/OC(C)=O)c1ccc(OC)cc1

| conformer | shape | ΔE (kJ/mol) |
| --- | --- | --- |
| 1 | C1-C2-O3-C4 -3°; C2-O3-C4-C5 -165°; O3-C4-C5-C6 121°; C5-C6-O7-C8 -175°; C6-O7-C8-C9 -178° | 0.00 |
| 2 | C1-C2-O3-C4 -175°; C2-O3-C4-C5 -168°; O3-C4-C5-C6 -129°; C5-C6-O7-C8 -179°; C6-O7-C8-C9 -180° | 3.95 |
| 3 | C1-C2-O3-C4 -1°; C2-O3-C4-C5 -79°; O3-C4-C5-C6 126°; C5-C6-O7-C8 180°; C6-O7-C8-C9 -180° | 4.06 |
| 4 | C1-C2-O3-C4 7°; C2-O3-C4-C5 -82°; O3-C4-C5-C6 -7°; C5-C6-O7-C8 177°; C6-O7-C8-C9 179° | 4.47 |
| 5 | C1-C2-O3-C4 -170°; C2-O3-C4-C5 -173°; O3-C4-C5-C6 -1°; C5-C6-O7-C8 176°; C6-O7-C8-C9 179° | 6.28 |

## COCC[C@H](CN)CC(=O)O

| conformer | shape | ΔE (kJ/mol) |
| --- | --- | --- |
| 1 | C1-O2-C3-C4 -179°; O2-C3-C4-C5 57°; C3-C4-C5-C6 -172°; C4-C5-C6-N7 -63°; C5-C6-N7-H22 79°; hydrogen bond O11-H···N7 1.75 Å | 0.00 |
| 2 | C1-O2-C3-C4 85°; O2-C3-C4-C5 80°; C3-C4-C5-C6 -49°; C4-C5-C6-N7 -60°; C5-C6-N7-H22 -159°; hydrogen bond N7-H···O2 2.27 Å; hydrogen bond O11-H···N7 1.72 Å | 3.60 |
| 3 | C1-O2-C3-C4 179°; O2-C3-C4-C5 55°; C3-C4-C5-C6 177°; C4-C5-C6-N7 172°; C5-C6-N7-H22 171° | 6.18 |
| 4 | C1-O2-C3-C4 -179°; O2-C3-C4-C5 57°; C3-C4-C5-C6 -174°; C4-C5-C6-N7 -76°; C5-C6-N7-H22 179°; hydrogen bond O11-H···N7 1.86 Å | 6.69 |
| 5 | C1-O2-C3-C4 177°; O2-C3-C4-C5 68°; C3-C4-C5-C6 59°; C4-C5-C6-N7 52°; C5-C6-N7-H22 65°; hydrogen bond O11-H···O2 1.79 Å | 7.52 |